## Calculated enthalpies of homolysis of O=C(O)COP(=O)(O)OP(=O)(O)O (gas phase, 298.15 K, machine-learned potential, ±2 kJ/mol)

bond,radicals formed,enthalpy of homolysis (kJ/mol)
C-O,O=[C]COP(=O)(O)OP(=O)(O)O + [OH],461.6
C-C,O=[C]O + [CH2]OP(=O)(O)OP(=O)(O)O,400.3
C-O,[CH2]C(=O)O + [O]P(=O)(O)OP(=O)(O)O,388.2
O-P,[O]CC(=O)O + O=[P](O)OP(=O)(O)O,500.5
O-P,O=C(O)CO[P](=O)OP(=O)(O)O + [OH],539.3
O-P,O=C(O)CO[P](=O)O + [O]P(=O)(O)O,520.9
O-P,[O]P(=O)(O)OCC(=O)O + O=[P](O)O,522.3
O-P,O=C(O)COP(=O)(O)O[P](=O)O + [OH],524.3
O-H,[O]C(=O)COP(=O)(O)OP(=O)(O)O + [H],481.4
C-H,O=C(O)[CH]OP(=O)(O)OP(=O)(O)O + [H],391.9
O-H,[O]P(=O)(OCC(=O)O)OP(=O)(O)O + [H],506.5
O-H,[O]P(=O)(O)OP(=O)(O)OCC(=O)O + [H],491.4